Computed bond lengths and angles (gas phase, atoms numbered as in the SMILES, hydrogens last)

CC(=O)O[C@H]1CC[C@H](B(O)O)C1=O

| bond | length (Å) |
| --- | --- |
| C1-C2 | 1.497 |
| C2=O3 | 1.201 |
| C2-O4 | 1.357 |
| O4-C5 | 1.416 |
| C5-C6 | 1.517 |
| C6-C7 | 1.536 |
| C7-C8 | 1.536 |
| C8-B9 | 1.584 |
| B9-O10 | 1.359 |
| B9-O11 | 1.355 |
| C8-C12 | 1.510 |
| C12=O13 | 1.210 |
| C12-C5 | 1.525 |

| angle | value (degrees) |
| --- | --- |
| C1-C2-O3 | 126.0 |
| C1-C2-O4 | 110.4 |
| O3-C2-O4 | 123.6 |
| C2-O4-C5 | 115.9 |
| O4-C5-C6 | 113.3 |
| O4-C5-C12 | 111.5 |
| C6-C5-C12 | 103.5 |
| C5-C6-C7 | 102.3 |
| C6-C7-C8 | 104.2 |
| C7-C8-B9 | 119.8 |
| C7-C8-C12 | 104.4 |
| B9-C8-C12 | 112.6 |
| C8-B9-O10 | 118.4 |
| C8-B9-O11 | 121.2 |

CC(=O)O[C@H]1CC[C@H](C(F)(F)F)C1=O

| bond | length (Å) |
| --- | --- |
| C1-C2 | 1.495 |
| C2=O3 | 1.205 |
| C2-O4 | 1.350 |
| O4-C5 | 1.423 |
| C5-C6 | 1.523 |
| C6-C7 | 1.535 |
| C7-C8 | 1.532 |
| C8-C9 | 1.505 |
| C9-F10 | 1.329 |
| C9-F11 | 1.342 |
| C9-F12 | 1.341 |
| C8-C13 | 1.529 |
| C13=O14 | 1.199 |
| C13-C5 | 1.535 |

| angle | value (degrees) |
| --- | --- |
| C1-C2-O3 | 126.0 |
| C1-C2-O4 | 111.2 |
| O3-C2-O4 | 122.8 |
| C2-O4-C5 | 115.0 |
| O4-C5-C6 | 116.5 |
| O4-C5-C13 | 112.9 |
| C6-C5-C13 | 105.5 |
| C5-C6-C7 | 103.2 |
| C6-C7-C8 | 104.3 |
| C7-C8-C9 | 114.0 |
| C7-C8-C13 | 104.2 |
| C9-C8-C13 | 113.2 |
| C8-C9-F10 | 112.4 |
| C8-C9-F11 | 110.7 |

CC(=O)O[C@H]1CC[C@@H](C(N)=O)C1=O

| bond | length (Å) |
| --- | --- |
| C1-C2 | 1.496 |
| C2=O3 | 1.205 |
| C2-O4 | 1.349 |
| O4-C5 | 1.424 |
| C5-C6 | 1.523 |
| C6-C7 | 1.535 |
| C7-C8 | 1.527 |
| C8-C9 | 1.537 |
| C9-N10 | 1.356 |
| C9=O11 | 1.212 |
| C8-C12 | 1.519 |
| C12=O13 | 1.206 |
| C12-C5 | 1.531 |

| angle | value (degrees) |
| --- | --- |
| C1-C2-O3 | 125.9 |
| C1-C2-O4 | 111.1 |
| O3-C2-O4 | 123.0 |
| C2-O4-C5 | 115.3 |
| O4-C5-C6 | 116.8 |
| O4-C5-C12 | 113.3 |
| C6-C5-C12 | 104.8 |
| C5-C6-C7 | 102.9 |
| C6-C7-C8 | 104.6 |
| C7-C8-C9 | 112.3 |
| C7-C8-C12 | 104.6 |
| C9-C8-C12 | 110.5 |
| C8-C9-N10 | 113.9 |
| C8-C9-O11 | 121.9 |

CC(=O)O[C@H]1CC[C@@H](CCO)C1=O

| bond | length (Å) |
| --- | --- |
| C1-C2 | 1.496 |
| C2=O3 | 1.205 |
| C2-O4 | 1.348 |
| O4-C5 | 1.424 |
| C5-C6 | 1.522 |
| C6-C7 | 1.537 |
| C7-C8 | 1.536 |
| C8-C9 | 1.537 |
| C9-C10 | 1.524 |
| C10-O11 | 1.418 |
| C8-C12 | 1.516 |
| C12=O13 | 1.209 |
| C12-C5 | 1.532 |

| angle | value (degrees) |
| --- | --- |
| C1-C2-O3 | 125.8 |
| C1-C2-O4 | 111.1 |
| O3-C2-O4 | 123.1 |
| C2-O4-C5 | 115.6 |
| O4-C5-C6 | 117.2 |
| O4-C5-C12 | 114.0 |
| C6-C5-C12 | 104.7 |
| C5-C6-C7 | 102.3 |
| C6-C7-C8 | 104.9 |
| C7-C8-C9 | 112.4 |
| C7-C8-C12 | 103.6 |
| C9-C8-C12 | 111.8 |
| C8-C9-C10 | 113.8 |
| C9-C10-O11 | 112.5 |

CC(=O)O[C@H]1CC[C@@H](Cl)C1=O

| bond | length (Å) |
| --- | --- |
| C1-C2 | 1.496 |
| C2=O3 | 1.201 |
| C2-O4 | 1.359 |
| O4-C5 | 1.414 |
| C5-C6 | 1.518 |
| C6-C7 | 1.534 |
| C7-C8 | 1.524 |
| C8-Cl9 | 1.788 |
| C8-C10 | 1.534 |
| C10=O11 | 1.199 |
| C10-C5 | 1.528 |

| angle | value (degrees) |
| --- | --- |
| C1-C2-O3 | 126.1 |
| C1-C2-O4 | 110.4 |
| O3-C2-O4 | 123.5 |
| C2-O4-C5 | 115.8 |
| O4-C5-C6 | 113.3 |
| O4-C5-C10 | 111.0 |
| C6-C5-C10 | 104.0 |
| C5-C6-C7 | 101.9 |
| C6-C7-C8 | 104.3 |
| C7-C8-Cl9 | 110.9 |
| C7-C8-C10 | 104.1 |
| Cl9-C8-C10 | 107.0 |
| C8-C10-O11 | 126.6 |
| C8-C10-C5 | 107.6 |

CC(=O)O[C@H]1CC[C@H](N)C1=O

| bond | length (Å) |
| --- | --- |
| C1-C2 | 1.496 |
| C2=O3 | 1.205 |
| C2-O4 | 1.348 |
| O4-C5 | 1.425 |
| C5-C6 | 1.524 |
| C6-C7 | 1.536 |
| C7-C8 | 1.529 |
| C8-N9 | 1.449 |
| C8-C10 | 1.517 |
| C10=O11 | 1.204 |
| C10-C5 | 1.532 |

| angle | value (degrees) |
| --- | --- |
| C1-C2-O3 | 125.9 |
| C1-C2-O4 | 111.0 |
| O3-C2-O4 | 123.1 |
| C2-O4-C5 | 115.5 |
| O4-C5-C6 | 116.8 |
| O4-C5-C10 | 114.1 |
| C6-C5-C10 | 104.8 |
| C5-C6-C7 | 102.5 |
| C6-C7-C8 | 103.9 |
| C7-C8-N9 | 115.6 |
| C7-C8-C10 | 103.0 |
| N9-C8-C10 | 110.6 |
| C8-C10-O11 | 125.9 |
| C8-C10-C5 | 108.5 |